# Loss of hydrogen bromide by substituent (calculated, isolated molecules, 298.15 K, ±0.03 eV)

substituent: molecule, product, reaction enthalpy (eV)
dimethylphosphino: CP(C)CCC(Br)c1ccco1, CP(C)CC=Cc1ccco1 + Br, 0.522
H: CCC(Br)c1ccco1, CC=Cc1ccco1 + Br, 0.547
methyl: CCCC(Br)c1ccco1, CCC=Cc1ccco1 + Br, 0.562
2-oxopropyl: CC(=O)CCCC(Br)c1ccco1, CC(=O)CCC=Cc1ccco1 + Br, 0.567
methoxymethyl: COCCCC(Br)c1ccco1, COCCC=Cc1ccco1 + Br, 0.574
4-methoxyphenyl: COc1ccc(CCC(Br)c2ccco2)cc1, COc1ccc(CC=Cc2ccco2)cc1 + Br, 0.600